**Conformers, computed (gas phase, atoms numbered as in the SMILES, hydrogens last, ±0.1 kcal/mol)**

CN([C@@H]1C[C@H]1N)[C@@H]1[C@@](F)(Cl)[C@]1(C=O)NC(=O)Nc1cncnc1

conformer: shape | ΔE (kcal/mol)
1: C1-N2-C3-C4 -78°; C4-C5-N6-H31 157°; C1-N2-C7-C8 156°; C8-C11-C12-O13 45°; C8-C11-N14-C15 76°; hydrogen bond N14-H···N2 2.26 Å | 0.00
2: C1-N2-C3-C4 -79°; C4-C5-N6-H31 158°; C1-N2-C7-C8 155°; C8-C11-C12-O13 55°; C8-C11-N14-C15 -157° | 0.63
3: C1-N2-C3-C4 142°; C4-C5-N6-H31 140°; C1-N2-C7-C8 -75°; C8-C11-C12-O13 59°; C8-C11-N14-C15 -164° | 3.79
4: C1-N2-C3-C4 149°; C4-C5-N6-H31 20°; C1-N2-C7-C8 -66°; C8-C11-C12-O13 56°; C8-C11-N14-C15 -160° | 4.01
5: C1-N2-C3-C4 -76°; C4-C5-N6-H31 -81°; C1-N2-C7-C8 156°; C8-C11-C12-O13 73°; C8-C11-N14-C15 -154° | 4.03

CN(C1C[C@@H]2CCC[C@H]2C1)[C@@H]1C[C@@H]2CCN[C@@H]21

1: C1-N2-C3-C4 -51°; C1-N2-C11-C12 -60° | 0.00
2: C1-N2-C3-C4 72°; C1-N2-C11-C12 -64° | 0.99
3: C1-N2-C3-C4 176°; C1-N2-C11-C12 -47° | 1.89
4: C1-N2-C3-C4 -50°; C1-N2-C11-C12 169° | 1.98
5: C1-N2-C3-C4 -51°; C1-N2-C11-C12 -63° | 3.97

CN(C1C[C@@H]2CCC[C@H]2C1)[C@@H]1C[C@H]2CCN[C@H]21

1: C1-N2-C3-C4 60°; C1-N2-C11-C12 170° | 0.00
2: C1-N2-C3-C4 72°; C1-N2-C11-C12 -65° | 0.30
3: C1-N2-C3-C4 64°; C1-N2-C11-C12 -60° | 1.88
4: C1-N2-C3-C4 -52°; C1-N2-C11-C12 -65° | 2.14
5: C1-N2-C3-C4 59°; C1-N2-C11-C12 170° | 2.27

CN(C1C[C@@H]2CCC[C@H]2C1)[C@H]1C[C@H]2CCN[C@@H]21

1: C1-N2-C3-C4 71°; C1-N2-C11-C12 -167° | 0.00
2: C1-N2-C3-C4 -173°; C1-N2-C11-C12 -158° | 0.43
3: C1-N2-C3-C4 61°; C1-N2-C11-C12 70° | 0.58
4: C1-N2-C3-C4 71°; C1-N2-C11-C12 -165° | 0.75
5: C1-N2-C3-C4 -164°; C1-N2-C11-C12 59° | 0.93